# Proton affinities, calculated (isolated molecules, 298.15 K, ±0.5 kcal/mol)

## O=C(O)c1nnc(C(O)c2ccoc2)o1

ion formed	atom	proton affinity (kcal/mol)
O=C(O)c1n[nH+]c(C(O)c2ccoc2)o1	N	211.2
O=C(O)c1[nH+]nc(C(O)c2ccoc2)o1	N	206.6
O=C(O)c1nnc(C([OH2+])c2ccoc2)o1	O	188.6
OC(=[OH+])c1nnc(C(O)c2ccoc2)o1	O	188.4
O=C([OH2+])c1nnc(C(O)c2ccoc2)o1	O	168.9

## O=C(O)c1nnc(O)s1

ion formed	atom	proton affinity (kcal/mol)
O=C(O)c1[nH+]nc(O)s1	N	206.5
O=C(O)c1n[nH+]c(O)s1	N	204.0
OC(=[OH+])c1nnc(O)s1	O	192.1
O=C([OH2+])c1nnc(O)s1	O	172.3

## O=C(O)c1nnc[nH]1

ion formed	atom	proton affinity (kcal/mol)
O=C(O)c1n[nH+]c[nH]1	N	211.8
O=C(O)c1[nH]cn[nH+]1	N	211.6
OC(=[OH+])c1nnc[nH]1	O	188.4
O=C([OH2+])c1nnc[nH]1	O	170.0

## O=C(O)c1nncc(B(O)O)c1C(F)F

ion formed	atom	proton affinity (kcal/mol)
O=C(O)c1[nH+]ncc(B(O)O)c1C(F)F	N	214.1
O=C(O)c1n[nH+]cc(B(O)O)c1C(F)F	N	212.5
OB(O)c1cnnc(C(O)=[OH+])c1C(F)F	O	195.5
O=C(O)c1nncc(B(O)[OH2+])c1C(F)F	O	173.9

## O=C(O)c1nnco1

ion formed	atom	proton affinity (kcal/mol)
O=C(O)c1[nH+]nco1	N	198.9
O=C(O)c1n[nH+]co1	N	196.8
OC(=[OH+])c1nnco1	O	182.1
O=C([OH2+])c1nnco1	O	162.8

## O=C(O)c1nncs1

ion formed	atom	proton affinity (kcal/mol)
O=C(O)c1[nH+]ncs1	N	205.4
O=C(O)c1n[nH+]cs1	N	204.3
OC(=[OH+])c1nncs1	O	188.6
O=C([OH2+])c1nncs1	O	169.7

## O=C(O)c1nnno1

ion formed	atom	proton affinity (kcal/mol)
O=C(O)c1[nH+]nno1	N	184.8
O=C(O)c1n[nH+]no1	N	175.2
OC(=[OH+])c1nnno1	O	171.3
O=C(O)c1nn[nH+]o1	N	164.4
O=C([OH2+])c1nnno1	O	152.2

## O=C(O)c1nnsn1

ion formed	atom	proton affinity (kcal/mol)
O=C(O)c1nsn[nH+]1	N	195.4
OC(=[OH+])c1nnsn1	O	186.8
O=C(O)c1n[nH+]sn1	N	183.8
O=C(O)c1nns[nH+]1	N	183.5
O=C([OH2+])c1nnsn1	O	166.9

## O=C(O)c1noc2ccccc12

ion formed	atom	proton affinity (kcal/mol)
O=C(O)c1[nH+]oc2ccccc12	N	203.8
OC(=[OH+])c1noc2ccccc12	O	193.8
O=C([OH2+])c1noc2ccccc12	O	174.7

## O=C(O)c1oc(NCc2ccccc2)c2ccccc12

ion formed	atom	proton affinity (kcal/mol)
OC(=[OH+])c1oc(NCc2ccccc2)c2ccccc12	O	229.6
O=C(O)c1oc([NH2+]Cc2ccccc2)c2ccccc12	N	211.8

## O=C(O)c1ocnc1Br

ion formed	atom	proton affinity (kcal/mol)
O=C(O)c1oc[nH+]c1Br	N	201.1
OC(=[OH+])c1ocnc1Br	O	193.0
O=C([OH2+])c1ocnc1Br	O	168.9

## O=C(O)c1onnc1C=C(c1ccc[nH]1)C(F)F

ion formed	atom	proton affinity (kcal/mol)
O=C(O)c1on[nH+]c1C=C(c1ccc[nH]1)C(F)F	N	200.3
OC(=[OH+])c1onnc1C=C(c1ccc[nH]1)C(F)F	O	194.5
O=C(O)c1o[nH+]nc1C=C(c1ccc[nH]1)C(F)F	N	186.2